Calculated proton affinities (isolated molecules, 298.15 K, ±2 kJ/mol)

CN(C)C1CCC(C(=O)O)C1:

{"ion_formed": "C[NH+](C)C1CCC(C(=O)O)C1", "atom": "N", "proton_affinity_kj_per_mol": 1004}

C=CC(S)OC=CC:

{"ion_formed": "C=CC(S)[OH+]C=CC", "atom": "O", "proton_affinity_kj_per_mol": 802}

COCN(C)c1nn[nH]c1OC(F)(F)F:

{"ion_formed": "COCN(C)c1[nH+]n[nH]c1OC(F)(F)F", "atom": "N", "proton_affinity_kj_per_mol": 926}
{"ion_formed": "COC[NH+](C)c1nn[nH]c1OC(F)(F)F", "atom": "N", "proton_affinity_kj_per_mol": 896}
{"ion_formed": "COCN(C)c1n[nH+][nH]c1OC(F)(F)F", "atom": "N", "proton_affinity_kj_per_mol": 869}

C=C(C)CSSCS(C)=O:

{"ion_formed": "C=C(C)CSSCS(C)=[OH+]", "atom": "O", "proton_affinity_kj_per_mol": 902}
{"ion_formed": "C=C(C)CS[SH+]CS(C)=O", "atom": "S", "proton_affinity_kj_per_mol": 812}

COC1(OC)CCSC(Cl)(CCCc2ncccn2)C1:

{"ion_formed": "COC1(OC)CCSC(Cl)(CCCc2nccc[nH+]2)C1", "atom": "N", "proton_affinity_kj_per_mol": 957}

FC(F)(F)CCc1ccncc1:

{"ion_formed": "FC(F)(F)CCc1cc[nH+]cc1", "atom": "N", "proton_affinity_kj_per_mol": 937}